Reaction thermochemistry (computed, gas phase, 298.15 K, ±0.8 kcal/mol):

reaction: type | ΔH (kcal/mol) | Gibbs energy of reaction (kcal/mol)
CN=C1C(CCl)CCC1c1cccs1 + O = O=C1C(CCl)CCC1c1cccs1 + CN: reverse of the imine formation with methylamine | 2.7 | 1.2
CN=C1C(CF)CCC1CF + O = O=C1C(CF)CCC1CF + CN: reverse of the imine formation with methylamine | 0.8 | -0.3
O=C1C(CO)CCC1(Cl)c1cccs1 + Cl = O=C1C(CO)CCC1c1cccs1 + ClCl: reverse of the chlorination of a saturated carbon | 28.6 | 27.6
OC1C(Cc2ccccc2)CCC1c1ccco1 = O=C1C(Cc2ccccc2)CCC1c1ccco1 + [H][H]: reverse of the hydrogenation of the C=O bond | 13.6 | 5.5
ON=C1C(Cl)CCC1C(F)F + O = O=C1C(Cl)CCC1C(F)F + NO: reverse of the oxime formation | 12.0 | 10.3
O=C1C(Cl)CCC1c1cc(Cl)cs1 + Cl = O=C1C(Cl)CCC1c1cccs1 + ClCl: reverse of the chlorination of the aromatic ring | 27.7 | 27.0
O=C1C(OC(F)(F)F)CC(Cl)C1c1cccs1 + Cl = O=C1C(OC(F)(F)F)CCC1c1cccs1 + ClCl: reverse of the chlorination of a saturated carbon | 29.6 | 28.7
COC1(O)C(S)CCC1CCO = O=C1C(S)CCC1CCO + CO: reverse of the addition of methanol to the carbonyl group | 10.1 | -4.0